Enthalpies of homolysis of COC(=O)c1cccc(CCCO)c1, calculated (gas phase, 298.15 K, ±0.6 kcal/mol)

{"bond": "C-O", "radicals_formed": "methyl radical, [CH3] + [O]C(=O)c1cccc(CCCO)c1", "enthalpy_of_homolysis_kcal_per_mol": 87.1}
{"bond": "C-O", "radicals_formed": "methoxy radical, C[O] + O=[C]c1cccc(CCCO)c1", "enthalpy_of_homolysis_kcal_per_mol": 100.3}
{"bond": "C-C", "radicals_formed": "CO[C]=O + OCCCc1c[c]ccc1", "enthalpy_of_homolysis_kcal_per_mol": 107.7}
{"bond": "C-C", "radicals_formed": "COC(=O)c1c[c]ccc1 + [CH2]CCO", "enthalpy_of_homolysis_kcal_per_mol": 104.0}
{"bond": "C-C", "radicals_formed": "[CH2]c1cccc(C(=O)OC)c1 + [CH2]CO", "enthalpy_of_homolysis_kcal_per_mol": 78.6}
{"bond": "C-C", "radicals_formed": "[CH2]Cc1cccc(C(=O)OC)c1 + [CH2]O", "enthalpy_of_homolysis_kcal_per_mol": 87.5}
{"bond": "C-O", "radicals_formed": "[CH2]CCc1cccc(C(=O)OC)c1 + hydroxyl radical, [OH]", "enthalpy_of_homolysis_kcal_per_mol": 94.9}
{"bond": "C-H", "radicals_formed": "[CH2]OC(=O)c1cccc(CCCO)c1 + hydrogen atom, [H]", "enthalpy_of_homolysis_kcal_per_mol": 99.0}
{"bond": "C-H", "radicals_formed": "COC(=O)c1[c]ccc(CCCO)c1 + hydrogen atom, [H]", "enthalpy_of_homolysis_kcal_per_mol": 114.0}
{"bond": "C-H", "radicals_formed": "COC(=O)c1c[c]cc(CCCO)c1 + hydrogen atom, [H]", "enthalpy_of_homolysis_kcal_per_mol": 112.7}
{"bond": "C-H", "radicals_formed": "COC(=O)c1cc[c]c(CCCO)c1 + hydrogen atom, [H]", "enthalpy_of_homolysis_kcal_per_mol": 112.5}
{"bond": "C-H", "radicals_formed": "COC(=O)c1cccc([CH]CCO)c1 + hydrogen atom, [H]", "enthalpy_of_homolysis_kcal_per_mol": 88.0}
{"bond": "C-H", "radicals_formed": "COC(=O)c1cccc(C[CH]CO)c1 + hydrogen atom, [H]", "enthalpy_of_homolysis_kcal_per_mol": 99.7}
{"bond": "C-H", "radicals_formed": "COC(=O)c1cccc(CC[CH]O)c1 + hydrogen atom, [H]", "enthalpy_of_homolysis_kcal_per_mol": 95.2}
{"bond": "O-H", "radicals_formed": "COC(=O)c1cccc(CCC[O])c1 + hydrogen atom, [H]", "enthalpy_of_homolysis_kcal_per_mol": 104.9}
{"bond": "C-H", "radicals_formed": "COC(=O)c1[c]c(CCCO)ccc1 + hydrogen atom, [H]", "enthalpy_of_homolysis_kcal_per_mol": 113.3}